Enthalpies of isomers (computed, gas phase, 298.15 K)

C10H11NO3 (±1 kJ/mol):

isomer                  relative enthalpy (kJ/mol)
O=C(CCO)O/N=C/c1ccccc1  0.0
O=C(CCO)O/N=C\c1ccccc1  13.2

C15H15NO2 (±1.2 kJ/mol):

isomer                                 relative enthalpy (kJ/mol)
C=C[C@@H](CC(C)=O)O/C=C\c1ccc(C#N)cc1  0.0
C=C[C@@H](CC(C)=O)O/C=C/c1ccc(C#N)cc1  4.5

C18H30N2O2S2 (±1.4 kJ/mol):

isomer                                                    relative enthalpy (kJ/mol)
NC(=O)S[C@@H]1CCS[C@@H](C#C[C@@H]2CCCCC[C@H](CO)C2)CCN1   0.0
NC(=O)S[C@@H]1CCS[C@@H](C#C[C@@H]2CCCCC[C@@H](CO)C2)CCN1  1.1
NC(=O)S[C@@H]1CCS[C@H](C#C[C@@H]2CCCCC[C@@H](CO)C2)CCN1   9.0
NC(=O)S[C@@H]1CCS[C@@H](C#C[C@H]2CCCCC[C@H](CO)C2)CCN1    15.4

C7H14N2O (±0.8 kJ/mol):

isomer                         relative enthalpy (kJ/mol)
OC[C@@H]1C[C@@H]2CCN[C@@H]2N1  0.0
OC[C@@H]1C[C@H]2CCN[C@H]2N1    1.4
OC[C@@H]1C[C@H]2CCN[C@@H]2N1   58.3
OC[C@@H]1C[C@@H]2CCN[C@H]2N1   68.1

C16H23NOS (±3 kJ/mol):

isomer                                              relative enthalpy (kJ/mol)
CC(C)(C)[C@@]1(CC(=O)c2ccncc2)CCCSC1                0.0
ONc1ccccc1CC[C@@H]1SCC[C@@H]2CCC[C@H]21             90.8
C[C@@H]1[C@@H](CSc2cccc(N(C)C)c2)CO[C@@H]2C[C@H]12  150.4

C12H11F3O (±1.1 kJ/mol):

isomer                         relative enthalpy (kJ/mol)
COc1ccc(/C=C/C=C/C(F)(F)F)cc1  0.0
COc1ccc(/C=C/C=C\C(F)(F)F)cc1  8.2
COc1ccc(/C=C\C=C\C(F)(F)F)cc1  10.9
COc1ccc(/C=C\C=C/C(F)(F)F)cc1  20.5

C12H15N5 (±3 kJ/mol):

isomer                               relative enthalpy (kJ/mol)
Cc1cccc2c1N([C@@H](C)c1ncn[nH]1)CN2  0.0
Cc1ccc(CNc2cncnn2)c(CN)c1            67.5
c1cc2c(cc1CCCn1cnnn1)CCN2            81.5
c1ccc2c(c1)CCN(CCn1ncnn1)C2          103.1
C=CNCc1ccc(Cc2ccnn2C)nn1             178.6

C11H15NO (±1 kJ/mol):

isomer                relative enthalpy (kJ/mol)
COc1ccc(C/C=C/CN)cc1  0.0
COc1ccc(C/C=C\CN)cc1  7.4